# Conformers, computed (isolated molecules, atoms numbered as in the SMILES, hydrogens last, ±0.1 kcal/mol)

## O=C(Nc1cccnc1)[C@@H]1CCCSC1

conformer	shape	energy above the lowest (kcal/mol)
1	O1-C2-N3-C4 0°; C2-N3-C4-C5 2°; O1-C2-C10-C11 57°; C2 on C10 equatorial	0.00
2	O1-C2-N3-C4 -2°; C2-N3-C4-C5 2°; O1-C2-C10-C11 66°; C2 on C10 equatorial	0.01
3	O1-C2-N3-C4 -1°; C2-N3-C4-C5 -175°; O1-C2-C10-C11 60°; C2 on C10 equatorial	1.37
4	O1-C2-N3-C4 0°; C2-N3-C4-C5 -2°; O1-C2-C10-C11 -119°; C2 on C10 equatorial	1.86

## O=C(Nc1cccnc1)[C@@H]1CCCc2cnnnc21

conformer	shape	energy above the lowest (kcal/mol)
1	O1-C2-N3-C4 3°; C2-N3-C4-C5 -5°; O1-C2-C10-C11 -4°; hydrogen bond N3-H···N18 2.06 Å	0.00
2	O1-C2-N3-C4 2°; C2-N3-C4-C5 -5°; O1-C2-C10-C11 -8°; hydrogen bond N3-H···N18 1.94 Å	1.58
3	O1-C2-N3-C4 4°; C2-N3-C4-C5 169°; O1-C2-C10-C11 -5°; hydrogen bond N3-H···N18 1.96 Å	2.41

## O=C(Nc1cccnc1)[C@@H]1SCO[C@@H]2CC[C@@H]21

conformer	shape	energy above the lowest (kcal/mol)
1	O1-C2-N3-C4 -2°; C2-N3-C4-C5 -1°; O1-C2-C10-S11 -152°; C2 on C10 equatorial; C15 on C14 axial; C16 on C17 axial	0.00
2	O1-C2-N3-C4 -1°; C2-N3-C4-C5 177°; O1-C2-C10-S11 -153°; C2 on C10 equatorial; C15 on C14 axial; C16 on C17 axial	1.21
3	O1-C2-N3-C4 -4°; C2-N3-C4-C5 7°; O1-C2-C10-S11 -147°	1.25
4	O1-C2-N3-C4 -5°; C2-N3-C4-C5 -169°; O1-C2-C10-S11 -138°; hydrogen bond N3-H···O13 2.08 Å	2.41
5	O1-C2-N3-C4 -4°; C2-N3-C4-C5 -174°; O1-C2-C10-S11 -148°	2.45

## O=C(Nc1cccnc1)[C@@H]1SCO[C@@H]2CC[C@H]21

conformer	shape	energy above the lowest (kcal/mol)
1	O1-C2-N3-C4 -1°; C2-N3-C4-C5 3°; O1-C2-C10-S11 132°; C2 on C10 equatorial; C15 on C14 equatorial; C16 on C17 equatorial	0.00
2	O1-C2-N3-C4 0°; C2-N3-C4-C5 177°; O1-C2-C10-S11 -149°; C2 on C10 equatorial; C15 on C14 equatorial; C16 on C17 equatorial	0.73
3	O1-C2-N3-C4 -2°; C2-N3-C4-C5 -173°; O1-C2-C10-S11 132°; C2 on C10 equatorial; C15 on C14 equatorial; C16 on C17 equatorial	1.22
4	O1-C2-N3-C4 1°; C2-N3-C4-C5 176°; O1-C2-C10-S11 -176°	1.90
5	O1-C2-N3-C4 -2°; C2-N3-C4-C5 -1°; O1-C2-C10-S11 89°	2.21

## O=C(Nc1cccnc1)[C@@H]1SCO[C@H]2CC[C@@H]21

conformer	shape	energy above the lowest (kcal/mol)
1	O1-C2-N3-C4 0°; C2-N3-C4-C5 -2°; O1-C2-C10-S11 172°; C2 on C10 axial; C15 on C14 equatorial; C16 on C17 equatorial	0.00
2	O1-C2-N3-C4 0°; C2-N3-C4-C5 174°; O1-C2-C10-S11 171°; C2 on C10 axial; C15 on C14 equatorial; C16 on C17 equatorial	1.22
3	O1-C2-N3-C4 -5°; C2-N3-C4-C5 7°; O1-C2-C10-S11 99°; C2 on C10 axial; C15 on C14 equatorial; C16 on C17 equatorial	1.92
4	O1-C2-N3-C4 0°; C2-N3-C4-C5 -1°; O1-C2-C10-S11 -160°	2.58
5	O1-C2-N3-C4 -2°; C2-N3-C4-C5 170°; O1-C2-C10-S11 86°; C2 on C10 axial; C15 on C14 equatorial; C16 on C17 equatorial	3.34

## O=C(Nc1cccnc1)[C@@H]1SCO[C@H]2CC[C@H]21

conformer	shape	energy above the lowest (kcal/mol)
1	O1-C2-N3-C4 -2°; C2-N3-C4-C5 3°; O1-C2-C10-S11 120°	0.00
2	O1-C2-N3-C4 1°; C2-N3-C4-C5 179°; O1-C2-C10-S11 161°	0.17
3	O1-C2-N3-C4 -3°; C2-N3-C4-C5 5°; O1-C2-C10-S11 123°	2.05
4	O1-C2-N3-C4 -1°; C2-N3-C4-C5 10°; O1-C2-C10-S11 138°	2.28